**Geometry (calculated, isolated molecules, Å, at the energy minimum)**

21
C7H11NS2
C 0.5831 1.8229 -1.0074
H 2.0606 -2.0663 2.6641
H -0.7207 0.2354 -1.6251
H -3.3789 0.4727 0.7441
H 1.3970 -3.5451 0.5973
H -2.1672 -0.6098 0.8030
H 0.9704 2.2689 -0.0912
C 1.5274 -1.7508 1.7837
H 0.0525 2.6020 -1.5552
S 1.9645 1.3604 -2.0819
C -0.3731 0.6739 -0.6878
C 0.4706 -1.7294 -0.2774
H 0.1018 -2.1238 -1.2126
C -1.5932 1.2012 0.0681
H -2.0564 1.9926 -0.5232
C 0.3070 -0.4201 0.0793
H 2.4926 0.4474 -1.2576
C 1.1699 -2.4953 0.6986
N -2.5690 0.1331 0.2441
S 1.0160 -0.1221 1.6264
H -1.2547 1.6520 1.0108
SMILES: NC[C@@H](CS)c1cccs1